**Vibrations of c1cc2cc(SCc3nnn[nH]3)ccc2cn1, C11H9N5S, computed (gas phase, harmonic)**

Harmonic vibrations (cm^-1): 24, 37, 46, 94, 136, 154, 180, 241, 270, 324, 356, 372, 387, 439, 471, 533, 534, 599, 607, 657, 661, 680, 733, 734, 784, 791, 801, 807, 839, 870, 894, 909, 948, 962, 980, 995, 999, 1058, 1065, 1076, 1095, 1103, 1160, 1183, 1189, 1230, 1266, 1269, 1284, 1299, 1360, 1362, 1385, 1421, 1436, 1448, 1481, 1496, 1526, 1586, 1617, 1621, 1668, 3071, 3127, 3148, 3178, 3184, 3194, 3200, 3202, 3654
Zero-point energy: 505 kJ/mol
Entropy at 298.15 K (vibrations below 60 cm^-1 counted as 60): 486.1 J/(mol K)
Rotational constants (GHz): 0.731, 0.290, 0.231